## Calculated reaction enthalpies from bond strengths (isolated molecules, 298.15 K, bond dissociation enthalpies in kcal/mol, from a machine-learned potential, ±0.6 kcal/mol)

CC#CC=NOC(=O)CB(O)O + Cl (hydrogen chloride) -> O=C(Cl)CB(O)O + CC#CC=NO; broken C-O in CC#CC=NOC(=O)CB(O)O 74.0, Cl-H in Cl (hydrogen chloride) 103.0; formed C-Cl in O=C(Cl)CB(O)O 84.3, O-H in CC#CC=NO 84.0; ΔH 177.0 - 168.3 = 8.7 kcal/mol